## Calculated reaction thermochemistry (isolated molecules, 298.15 K, ±0.6 to 1.3 kcal/mol)

reaction: type | ΔH (kcal/mol) | Gibbs energy of reaction (kcal/mol)
CC(C)c1[nH]c2cc(O)c(C(C)C3CCCC3)cc2c1C(F)(F)F + ClCl ⇌ CC(C)c1[nH]c2c(Cl)c(O)c(C(C)C3CCCC3)cc2c1C(F)(F)F + Cl: chlorination of the aromatic ring | -31.6 | -31.0
CC(C)c1[nH]c2cc(O)c(C(C)C3CCCC3)cc2c1C(F)(F)F + O[N+](=O)[O-] ⇌ CC(C)c1[nH]c2cc(O)c(C(C)C3CCCC3)c([N+](=O)[O-])c2c1C(F)(F)F + O: nitration of the aromatic ring with nitric acid | -23.3 | -21.5
CC(C)c1[nH]c2cc(O)c(C(C)C3CCCC3)cc2c1C(F)(F)F + C ⇌ CC + CCc1[nH]c2cc(O)c(C(C)C3CCCC3)cc2c1C(F)(F)F: exchange of groups with methane | 3.6 | 2.3
CC(C)c1[nH]c2cc(O)c(C(C)C3CCCC3)cc2c1C(F)(F)F + O[N+](=O)[O-] ⇌ CC(C)c1[nH]c2c([N+](=O)[O-])c(O)c(C(C)C3CCCC3)cc2c1C(F)(F)F + O: nitration of the aromatic ring with nitric acid | -38.1 | -35.8
CC(C)c1[nH]c2cc(O)c(C(C)C3CCCC3)cc2c1C(F)(F)F + ClCl ⇌ CC(C)c1[nH]c2cc(O)c(C(C)C3CCCC3)c(Cl)c2c1C(F)(F)F + Cl: chlorination of the aromatic ring | -24.7 | -23.7
CC(C)c1[nH]c2cc(O)c(C(C)C3CCCC3)cc2c1C(F)(F)F + ClCl ⇌ CC(C)c1[nH]c2cc(O)c(C(C)C3CCCC3Cl)cc2c1C(F)(F)F + Cl: chlorination of a saturated carbon | -34.7 | -33.1
CC(C)c1[nH]c2cc(O)c(C(C)C3CCCC3)cc2c1C(F)(F)F + ClCl ⇌ CC(CCl)c1[nH]c2cc(O)c(C(C)C3CCCC3)cc2c1C(F)(F)F + Cl: chlorination of a saturated carbon | -29.2 | -28.1
CC(=O)NCCC(O)CS ⇌ CC(=O)NCC=CCS + O: loss of water | 13.7 | 2.4
CC(=O)NCCC(O)CS + C ⇌ CC(=O)NCCC(C)O + CS: exchange of groups with methane | 2.3 | 0.9
CC(=O)NCCC(O)CS ⇌ CC(=O)NCCC(=O)CS + [H][H]: loss of hydrogen from the alcohol | 15.8 | 6.8
CC(=O)NCCC(O)CS + C ⇌ CC(=O)NCCCO + CCS: exchange of groups with methane | 8.9 | 6.0
CC(=O)NCCC(O)CS + O ⇌ CC(=O)O + NCCC(O)CS: hydrolysis of the C(=O)-N bond | 5.4 | 4.5
CC(=O)NCCC(O)CS + ClCl ⇌ CC(=O)NC(Cl)CC(O)CS + Cl: chlorination of a saturated carbon | -29.3 | -28.5
CC(=O)NCCC(O)CS ⇌ CC(=O)NCCC=CS + O: loss of water | 11.0 | 0.1
CC(=O)NCCC(O)CS + ClCl ⇌ O=C(CCl)NCCC(O)CS + Cl: chlorination of a saturated carbon | -26.7 | -25.0
C#Cc1cc(CO)cc(C(C)=O)c1 + C ⇌ C#C + CC(=O)c1cc(C)cc(CO)c1: exchange of groups with methane | 7.6 | 6.9
C#Cc1cc(CO)cc(C(C)=O)c1 + C#N ⇌ C#Cc1cc(CO)cc(C(C)(O)C#N)c1: addition of hydrogen cyanide to the carbonyl group | -7.6 | 4.0
C#Cc1cc(CO)cc(C(C)=O)c1 + NO ⇌ C#Cc1cc(CO)cc(C(C)=NO)c1 + O: oxime formation | -10.2 | -8.7
C#Cc1cc(CO)cc(C(C)=O)c1 + ClCl ⇌ C#Cc1cc(CO)c(Cl)c(C(C)=O)c1 + Cl: chlorination of the aromatic ring | -24.6 | -23.6
C#Cc1cc(CO)cc(C(C)=O)c1 + CN ⇌ C#Cc1cc(CO)cc(C(C)=NC)c1 + O: imine formation with methylamine | -0.1 | 1.1
C#Cc1cc(CO)cc(C(C)=O)c1 + O[N+](=O)[O-] ⇌ C#Cc1cc(CO)c([N+](=O)[O-])c(C(C)=O)c1 + O: nitration of the aromatic ring with nitric acid | -23.4 | -21.2
C#Cc1cc(CO)cc(C(C)=O)c1 + ClCl ⇌ C#Cc1cc(C(C)=O)cc(CO)c1Cl + Cl: chlorination of the aromatic ring | -28.6 | -27.8
C#Cc1cc(CO)cc(C(C)=O)c1 + [H][H] ⇌ C=Cc1cc(CO)cc(C(C)=O)c1: hydrogenation of the C#C bond to C=C | -41.1 | -32.4